Bond dissociation enthalpies of FCC(=S)OCOC(F)(F)F, calculated (isolated molecules, 298.15 K, from a machine-learned potential, ±2 kJ/mol):

{"bond": "C-F", "radicals_formed": "FCC(=S)OCO[C](F)F + fluorine atom ([F])", "bond_dissociation_enthalpy_kj_per_mol": 536.1}
{"bond": "C-H", "radicals_formed": "FCC(=S)O[CH]OC(F)(F)F + hydrogen atom ([H])", "bond_dissociation_enthalpy_kj_per_mol": 422.3}
{"bond": "C-O", "radicals_formed": "[CH2]OC(=S)CF + [O]C(F)(F)F", "bond_dissociation_enthalpy_kj_per_mol": 408.4}
{"bond": "C-O", "radicals_formed": "[O]COC(=S)CF + F[C](F)F", "bond_dissociation_enthalpy_kj_per_mol": 405.7}
{"bond": "C-F", "radicals_formed": "fluorine atom ([F]) + [CH2]C(=S)OCOC(F)(F)F", "bond_dissociation_enthalpy_kj_per_mol": 402.8}
{"bond": "C-C", "radicals_formed": "[CH2]F + FC(F)(F)OCO[C]=S", "bond_dissociation_enthalpy_kj_per_mol": 369.4}
{"bond": "C-O", "radicals_formed": "FC[C]=S + [O]COC(F)(F)F", "bond_dissociation_enthalpy_kj_per_mol": 369.1}
{"bond": "C-H", "radicals_formed": "F[CH]C(=S)OCOC(F)(F)F + hydrogen atom ([H])", "bond_dissociation_enthalpy_kj_per_mol": 354.7}
{"bond": "C-O", "radicals_formed": "[O]C(=S)CF + [CH2]OC(F)(F)F", "bond_dissociation_enthalpy_kj_per_mol": 267.2}